Bond lengths and angles, computed (gas phase, atoms numbered as in the SMILES, hydrogens last):

**CS[C@@H]1C[C@@H](C(=O)n2ncnc2Br)[C@]1(Cl)C(F)F**

bond      length (Å)
C1-S2     1.805
S2-C3     1.790
C3-C4     1.542
C4-C5     1.544
C5-C6     1.505
C6=O7     1.200
C6-N8     1.418
N8:N9     1.368
N9:C10    1.309
C10:N11   1.369
N11:C12   1.304
C12-Br13  1.846
C5-C14    1.562
C14-Cl15  1.777
C14-C16   1.520
C16-F17   1.349
C16-F18   1.358
C14-C3    1.548
C12:N8    1.370

angle      value (degrees)
C1-S2-C3   99.5
S2-C3-C4   118.2
S2-C3-C14  121.3
C4-C3-C14  88.9
C3-C4-C5   89.3
C4-C5-C6   112.1
C4-C5-C14  88.3
C6-C5-C14  111.5
C5-C6-O7   124.7
C5-C6-N8   114.4
O7-C6-N8   120.9
C6-N8-N9   120.5
C6-N8-C12  130.9
N9-N8-C12  108.4

**CS[C@@H]1C[C@H](C(=O)n2ncnc2Br)[C@]1(Cl)C(F)F**

bond      length (Å)
C1-S2     1.802
S2-C3     1.787
C3-C4     1.540
C4-C5     1.538
C5-C6     1.506
C6=O7     1.201
C6-N8     1.416
N8:N9     1.369
N9:C10    1.309
C10:N11   1.368
N11:C12   1.304
C12-Br13  1.845
C5-C14    1.562
C14-Cl15  1.766
C14-C16   1.518
C16-F17   1.348
C16-F18   1.359
C14-C3    1.558
C12:N8    1.370

angle      value (degrees)
C1-S2-C3   99.8
S2-C3-C4   115.1
S2-C3-C14  122.0
C4-C3-C14  88.7
C3-C4-C5   89.0
C4-C5-C6   116.1
C4-C5-C14  88.6
C6-C5-C14  117.6
C5-C6-O7   123.9
C5-C6-N8   115.0
O7-C6-N8   121.1
C6-N8-N9   120.5
C6-N8-C12  130.9
N9-N8-C12  108.4